Calculated conformers of CCC/N=C/O (isolated molecules, atoms numbered as in the SMILES, hydrogens last, ±0.4 kJ/mol)

conformer	shape	energy above the lowest (kJ/mol)
1	C1-C2-C3-N4 -65°; C2-C3-N4-C5 120°; N4-C5-O6-H15 0°	0.00
2	C1-C2-C3-N4 -62°; C2-C3-N4-C5 -122°; N4-C5-O6-H15 0°	1.80
3	C1-C2-C3-N4 -180°; C2-C3-N4-C5 179°; N4-C5-O6-H15 0°	8.77
4	C1-C2-C3-N4 65°; C2-C3-N4-C5 -120°; N4-C5-O6-H15 180°	20.79
5	C1-C2-C3-N4 180°; C2-C3-N4-C5 180°; N4-C5-O6-H15 -180°	30.56